# Calculated electron affinities of radicals (gas phase, 298.15 K, machine-learned potential, ±0.5 kcal/mol)

radical: anion, electron affinity (kcal/mol)
C=CC1CC([NH])CO1: C=CC1CC([NH-])CO1, 26.4
N#Cc1ccc([S])s1: N#Cc1ccc([S-])s1, 69.3
[O]Cc1ccc(F)s1: [O-]Cc1ccc(F)s1, 56.8
CC(C)C1CCCC1[O]: CC(C)C1CCCC1[O-], 47.0
Cc1ccncc1[O]: Cc1ccncc1[O-], 57.2
[C]#CCC(C)CS: [C-]#CCC(C)CS, 72.9
C#CCC(C)C[S]: C#CCC(C)C[S-], 51.2
[CH2]C(=O)NCNCC#N: [CH2-]C(=O)NCNCC#N, 41.4
CC(=O)[N]CNCC#N: CC(=O)[N-]CNCC#N, 74.1
CC(=O)NC[N]CC#N: CC(=O)NC[N-]CC#N, 48.7
CC(=O)NCN[CH]C#N: CC(=O)NCN[CH-]C#N, 32.4
[O]CCCCCS: [O-]CCCCCS, 46.6
OCCCCC[S]: OCCCCC[S-], 50.1
O=C[C]1NCCCCN1: O=C[C-]1NCCCCN1, 17.8
O=CC1[N]CCCCN1: O=CC1[N-]CCCCN1, 32.9